Computed reaction thermochemistry (isolated molecules, 298.15 K, machine-learned potential, ±3 kJ/mol)

{"reaction": "NNc1cc(S(N)(=O)=O)cc(C(N)=O)c1N + O[N+](=O)[O-] (nitric acid) = NNc1cc(S(N)(=O)=O)c([N+](=O)[O-])c(C(N)=O)c1N + O (water)", "type": "nitration of the aromatic ring with nitric acid", "heat_of_reaction_kj_per_mol": -82.1, "gibbs_energy_of_reaction_kj_per_mol": -74.1, "log10_k": 13.0}
{"reaction": "NNc1cc(S(N)(=O)=O)cc(C(N)=O)c1N + ClCl (chlorine) = NNc1cc(S(N)(=O)=O)c(Cl)c(C(N)=O)c1N + Cl (hydrogen chloride)", "type": "chlorination of the aromatic ring", "heat_of_reaction_kj_per_mol": -89.2, "gibbs_energy_of_reaction_kj_per_mol": -85.5, "log10_k": 15.0}
{"reaction": "COCC=CB(O)O + ClCl (chlorine) = COC(Cl)C=CB(O)O + Cl (hydrogen chloride)", "type": "chlorination of a saturated carbon", "heat_of_reaction_kj_per_mol": -136.3, "gibbs_energy_of_reaction_kj_per_mol": -134.9, "log10_k": 23.6}
{"reaction": "COCC=CB(O)O + Br (hydrogen bromide) = COCCC(Br)B(O)O", "type": "addition of hydrogen bromide to the C=C bond", "heat_of_reaction_kj_per_mol": -73.7, "gibbs_energy_of_reaction_kj_per_mol": -29.5, "log10_k": 5.2}
{"reaction": "C=CC=CC=Cc1ccncc1 + C=CC=C (1,3-butadiene) = C(C=CC1CC=CCC1)=Cc1ccncc1", "type": "Diels-Alder reaction with 1,3-butadiene", "heat_of_reaction_kj_per_mol": -147.0, "gibbs_energy_of_reaction_kj_per_mol": -84.6, "log10_k": 14.8}
{"reaction": "C=CC=CC=Cc1ccncc1 + [H][H] (hydrogen) = C=CCCC=Cc1ccncc1", "type": "hydrogenation of the C=C bond", "heat_of_reaction_kj_per_mol": -78.5, "gibbs_energy_of_reaction_kj_per_mol": -43.0, "log10_k": 7.5}